Conformers, calculated (gas phase, atoms numbered as in the SMILES, hydrogens last, ±0.1 kcal/mol):

O=S(=O)(Nc1nccnn1)[C@@H]1C[C@@H]2CS[C@@H]21:

{"conformer": "1", "shape": "O1-S2-N4-C5 -43°; S2-N4-C5-N6 155°; O1-S2-C11-C12 -109°", "delta_e_kcal_per_mol": 0.00}
{"conformer": "2", "shape": "O1-S2-N4-C5 34°; S2-N4-C5-N6 -148°; O1-S2-C11-C12 157°", "delta_e_kcal_per_mol": 0.49}
{"conformer": "3", "shape": "O1-S2-N4-C5 31°; S2-N4-C5-N6 35°; O1-S2-C11-C12 154°", "delta_e_kcal_per_mol": 0.54}
{"conformer": "4", "shape": "O1-S2-N4-C5 -40°; S2-N4-C5-N6 148°; O1-S2-C11-C12 11°", "delta_e_kcal_per_mol": 0.61}

O=S(=O)(Nc1nccnn1)C1CCCCCC1:

{"conformer": "1", "shape": "O1-S2-N4-C5 -34°; S2-N4-C5-N6 146°; O1-S2-C11-C12 177°", "delta_e_kcal_per_mol": 0.00}
{"conformer": "2", "shape": "O1-S2-N4-C5 162°; S2-N4-C5-N6 35°; O1-S2-C11-C12 -79°", "delta_e_kcal_per_mol": 0.00}
{"conformer": "3", "shape": "O1-S2-N4-C5 -163°; S2-N4-C5-N6 147°; O1-S2-C11-C12 -48°", "delta_e_kcal_per_mol": 0.01}
{"conformer": "4", "shape": "O1-S2-N4-C5 34°; S2-N4-C5-N6 33°; O1-S2-C11-C12 63°", "delta_e_kcal_per_mol": 0.04}
{"conformer": "5", "shape": "O1-S2-N4-C5 24°; S2-N4-C5-N6 -143°; O1-S2-C11-C12 -161°", "delta_e_kcal_per_mol": 1.85}

O=S(=O)(Nc1nccnn1)c1ncn[nH]1:

{"conformer": "1", "shape": "O1-S2-N4-C5 57°; S2-N4-C5-N6 175°; O1-S2-C11-N12 -180°", "delta_e_kcal_per_mol": 0.00}
{"conformer": "2", "shape": "O1-S2-N4-C5 50°; S2-N4-C5-N6 -176°; O1-S2-C11-N12 174°", "delta_e_kcal_per_mol": 0.04}
{"conformer": "3", "shape": "O1-S2-N4-C5 -56°; S2-N4-C5-N6 4°; O1-S2-C11-N12 174°", "delta_e_kcal_per_mol": 0.14}

O=S(=O)(Nc1ncco1)c1ccccc1F:

{"conformer": "1", "shape": "O1-S2-N4-C5 -62°; S2-N4-C5-N6 -140°; O1-S2-C10-C11 -7°", "delta_e_kcal_per_mol": 0.00}
{"conformer": "2", "shape": "O1-S2-N4-C5 170°; S2-N4-C5-N6 6°; O1-S2-C10-C11 128°", "delta_e_kcal_per_mol": 0.28}
{"conformer": "3", "shape": "O1-S2-N4-C5 -25°; S2-N4-C5-N6 139°; O1-S2-C10-C11 -6°", "delta_e_kcal_per_mol": 0.65}